Geometry and vibrations, calculated (gas phase, Å, at the energy minimum)

O=C(S)/C=C\[C@H](O)Oc1ccccc1, C10H10O3S:

Vibrational wavenumbers, cm⁻¹: 23, 46, 65, 83, 130, 177, 218, 226, 244, 332, 365, 385, 418, 423, 465, 505, 513, 555, 604, 614, 634, 693, 702, 765, 782, 830, 834, 853, 888, 905, 978, 997, 997, 1017, 1043, 1048, 1080, 1088, 1106, 1120, 1170, 1195, 1224, 1267, 1311, 1327, 1359, 1375, 1410, 1447, 1493, 1533, 1640, 1652, 1674, 1716, 2713, 3012, 3180, 3184, 3192, 3197, 3204, 3212, 3229, 3750
Zero-point energy: 475.0 kJ/mol
Entropy at 298.15 K (vibrations below 60 cm^-1 counted as 60): 478.6 J/(mol K)
Rotational constants (GHz): 1.877, 0.236, 0.224

24
O=C(S)/C=C\[C@H](O)Oc1ccccc1
O -0.9226 -1.8144 -2.7185
C -1.2756 -0.8875 -3.4179
S -1.3310 -0.9967 -5.1892
C -1.7030 0.4328 -2.9173
C -1.4935 0.8428 -1.6607
C -0.7888 0.0532 -0.5896
O -1.5845 -0.9954 -0.1024
O -0.5570 0.9590 0.4466
C 0.3703 0.6171 1.3988
C 0.9516 -0.6409 1.5098
C 1.9016 -0.8607 2.5055
C 2.2583 0.1484 3.3884
C 1.6562 1.3992 3.2733
C 0.7168 1.6366 2.2820
H -0.9063 -2.2649 -5.2115
H -2.1997 1.0837 -3.6242
H -1.8416 1.8211 -1.3560
H 0.1637 -0.3367 -0.9658
H -1.5724 -1.6679 -0.7956
H 0.6508 -1.4488 0.8621
H 2.3522 -1.8396 2.5915
H 2.9901 -0.0360 4.1610
H 1.9213 2.1940 3.9560
H 0.2431 2.6016 2.1738

COC[C@H](C#N)[C@H]1[C@H](O)C[C@H](Cl)N1CN[C@H]1CCCN1, C13H23ClN4O2:

Vibrational wavenumbers, cm⁻¹: 26, 35, 42, 54, 59, 70, 90, 97, 110, 117, 134, 153, 168, 174, 218, 232, 252, 284, 293, 320, 332, 383, 390, 420, 439, 453, 467, 476, 538, 561, 587, 607, 616, 658, 669, 702, 775, 789, 852, 868, 880, 883, 926, 939, 940, 963, 982, 997, 999, 1016, 1020, 1060, 1069, 1082, 1095, 1114, 1120, 1141, 1146, 1169, 1171, 1180, 1185, 1190, 1216, 1225, 1230, 1234, 1244, 1265, 1267, 1279, 1292, 1295, 1315, 1321, 1335, 1341, 1344, 1357, 1384, 1390, 1399, 1411, 1420, 1430, 1437, 1457, 1461, 1477, 1484, 1489, 1492, 1501, 1507, 1510, 1513, 1528, 1531, 2289, 2961, 2978, 2994, 3006, 3035, 3036, 3058, 3062, 3066, 3068, 3069, 3079, 3094, 3097, 3104, 3106, 3125, 3145, 3154, 3168, 3530, 3589, 3765
Zero-point energy: 973.4 kJ/mol
Entropy at 298.15 K (vibrations below 60 cm^-1 counted as 60): 634.1 J/(mol K)
Rotational constants (GHz): 0.351, 0.259, 0.198

43
COC[C@H](C#N)[C@H]1[C@H](O)C[C@H](Cl)N1CN[C@H]1CCCN1
C -0.1424 0.2556 -3.9537
O 0.1489 0.0552 -2.5856
C 0.4172 -1.3011 -2.3137
C 0.5229 -1.4551 -0.7994
C 1.0443 -2.7820 -0.4648
N 1.4152 -3.8487 -0.2140
C -0.8290 -1.2213 -0.1162
C -1.8734 -2.3402 -0.3346
O -3.0503 -1.8613 -0.9526
C -2.1102 -2.9025 1.0731
C -1.7441 -1.7403 1.9628
Cl -3.3025 -0.5776 2.0476
N -0.6703 -1.1390 1.3342
C -0.0950 0.0789 1.8954
N -0.6374 1.2755 1.3007
C 0.3121 2.3023 0.9251
C 1.2921 2.8286 2.0097
C 2.6851 2.7806 1.3610
C 2.3685 2.6510 -0.1261
N 1.2023 1.7814 -0.1025
H 0.6970 -0.0546 -4.5823
H -0.3226 1.3172 -4.0933
H -1.0334 -0.3047 -4.2473
H -0.3888 -1.9333 -2.7046
H 1.3532 -1.6093 -2.7913
H 1.2264 -0.7008 -0.4375
H -1.2279 -0.2846 -0.5079
H -1.4936 -3.1126 -1.0009
H -3.4715 -1.2503 -0.3377
H -1.4064 -3.7113 1.2747
H -3.1265 -3.2580 1.2083
H -1.5949 -1.9270 3.0186
H 0.9766 0.0711 1.7028
H -0.2513 0.0196 2.9749
H -1.4424 1.6360 1.7879
H -0.2939 3.1410 0.5608
H 1.2378 2.2143 2.9070
H 1.0175 3.8431 2.2946
H 3.2927 3.6537 1.5879
H 3.2284 1.8952 1.6882
H 2.1533 3.6408 -0.5524
H 3.1765 2.2008 -0.7000
H 0.7399 1.6737 -0.9967

CC(C)(C)/C=C/C=C/CF, C9H15F:

Vibrational wavenumbers, cm⁻¹: 41, 68, 88, 106, 183, 224, 237, 253, 279, 291, 308, 346, 355, 426, 434, 477, 536, 571, 778, 813, 883, 946, 947, 961, 962, 969, 984, 1020, 1030, 1050, 1052, 1131, 1172, 1225, 1244, 1255, 1284, 1315, 1325, 1335, 1355, 1397, 1402, 1413, 1428, 1486, 1491, 1494, 1510, 1510, 1515, 1526, 1675, 1717, 3025, 3026, 3032, 3054, 3101, 3104, 3108, 3108, 3108, 3112, 3112, 3114, 3138, 3161, 3167
Zero-point energy: 576.0 kJ/mol
Entropy at 298.15 K (vibrations below 60 cm^-1 counted as 60): 448.9 J/(mol K)
Rotational constants (GHz): 3.656, 0.389, 0.388

25
CC(C)(C)/C=C/C=C/CF
C -0.1589 -1.3433 -2.0108
C -1.0985 -0.3086 -1.4039
C -1.3104 0.8335 -2.4030
C -2.4506 -0.9639 -1.1036
C -0.5618 0.2759 -0.1262
C 0.5879 -0.0352 0.4868
C 1.0184 0.5960 1.7220
C 2.1517 0.2894 2.3662
C 2.5514 0.9274 3.6466
F 3.7803 1.5706 3.5014
H 0.8104 -0.9058 -2.2512
H 0.0001 -2.1820 -1.3325
H -0.5896 -1.7344 -2.9329
H -1.7525 0.4522 -3.3245
H -0.3635 1.3146 -2.6481
H -1.9809 1.5900 -1.9933
H -2.3317 -1.7935 -0.4067
H -3.1430 -0.2456 -0.6629
H -2.8977 -1.3462 -2.0224
H -1.1955 1.0330 0.3316
H 1.2481 -0.7849 0.0669
H 0.3662 1.3595 2.1359
H 2.8201 -0.4637 1.9644
H 1.8211 1.6729 3.9589
H 2.6790 0.1920 4.4413

CC(C)(C)/C=C\C=C/CF, C9H15F:

Vibrational wavenumbers, cm⁻¹: 28, 46, 92, 120, 193, 204, 236, 241, 278, 293, 297, 380, 381, 400, 433, 537, 574, 705, 732, 760, 801, 910, 948, 949, 962, 978, 993, 1016, 1018, 1052, 1057, 1063, 1140, 1233, 1247, 1261, 1269, 1287, 1324, 1374, 1402, 1403, 1417, 1436, 1474, 1486, 1492, 1492, 1510, 1511, 1514, 1525, 1641, 1701, 3026, 3032, 3036, 3056, 3103, 3105, 3106, 3111, 3122, 3129, 3130, 3135, 3171, 3174, 3206
Zero-point energy: 577.0 kJ/mol
Entropy at 298.15 K (vibrations below 60 cm^-1 counted as 60): 446.4 J/(mol K)
Rotational constants (GHz): 3.395, 0.472, 0.465

25
CC(C)(C)/C=C\C=C/CF
C 0.4467 1.3882 -2.6442
C -0.1514 0.8252 -1.3532
C -0.6778 1.9990 -0.5206
C -1.3007 -0.1155 -1.7315
C 0.9460 0.0781 -0.6185
C 0.9007 -0.5800 0.5540
C -0.2487 -0.7426 1.4305
C -0.2560 -1.3986 2.6027
C 0.9004 -2.0857 3.2412
F 0.4981 -3.3465 3.6745
H 1.2665 2.0738 -2.4256
H 0.8322 0.5863 -3.2750
H -0.3098 1.9321 -3.2104
H 0.1297 2.6905 -0.2802
H -1.4356 2.5433 -1.0865
H -1.1257 1.6717 0.4152
H -2.0536 0.4304 -2.3025
H -0.9354 -0.9370 -2.3476
H -1.7854 -0.5456 -0.8578
H 1.9090 0.0770 -1.1196
H 1.8266 -1.0370 0.8793
H -1.1801 -0.2919 1.1203
H -1.1773 -1.4447 3.1701
H 1.2444 -1.5446 4.1236
H 1.7372 -2.2261 2.5619

C#C[C@H]1CC[C@H](OC(F)(F)F)C1=O, C8H7F3O2:

Vibrational wavenumbers, cm⁻¹: 22, 32, 61, 123, 134, 168, 224, 247, 318, 372, 401, 449, 475, 509, 536, 551, 628, 652, 659, 661, 662, 755, 767, 879, 900, 925, 966, 1000, 1056, 1093, 1147, 1166, 1182, 1190, 1194, 1270, 1283, 1305, 1317, 1322, 1333, 1359, 1410, 1503, 1513, 1833, 2183, 3020, 3047, 3062, 3069, 3134, 3141, 3462
Zero-point energy: 368.9 kJ/mol
Entropy at 298.15 K (vibrations below 60 cm^-1 counted as 60): 454.3 J/(mol K)
Rotational constants (GHz): 1.918, 0.420, 0.380

20
C#C[C@H]1CC[C@H](OC(F)(F)F)C1=O
C 0.2208 2.4080 -3.1832
C 0.0550 1.4350 -2.4928
C -0.1203 0.2701 -1.6424
C 1.1723 -0.3878 -1.1333
C 0.7278 -1.1408 0.1239
C -0.1988 -0.1430 0.7982
O -1.1668 -0.7164 1.6693
C -0.8523 -0.6905 2.9713
F 0.3207 -1.2896 3.2238
F -1.7960 -1.3221 3.6384
F -0.7510 0.5522 3.4494
C -0.9180 0.5560 -0.3610
O -1.9336 1.1821 -0.2699
H 0.3537 3.2649 -3.7956
H -0.7125 -0.4808 -2.1773
H 1.8967 0.3865 -0.8784
H 1.6240 -1.0356 -1.8790
H 1.5537 -1.4472 0.7592
H 0.1498 -2.0266 -0.1445
H 0.3749 0.6257 1.3239

c1nc(OC[C@H]2C[C@H]3CCCC[C@@H]3O2)c[nH]1, C12H18N2O2:

Vibrational wavenumbers, cm⁻¹: 27, 28, 32, 105, 128, 170, 192, 226, 262, 319, 322, 346, 400, 416, 465, 477, 502, 505, 592, 601, 648, 664, 670, 728, 789, 802, 811, 840, 850, 872, 880, 920, 943, 947, 956, 965, 998, 1030, 1058, 1073, 1078, 1085, 1106, 1124, 1130, 1147, 1151, 1159, 1179, 1215, 1233, 1251, 1272, 1273, 1278, 1293, 1326, 1334, 1341, 1349, 1352, 1355, 1374, 1378, 1388, 1399, 1410, 1414, 1432, 1490, 1492, 1494, 1498, 1501, 1506, 1508, 1522, 1626, 2962, 3004, 3019, 3022, 3025, 3033, 3037, 3046, 3062, 3073, 3077, 3082, 3093, 3096, 3117, 3270, 3299, 3688
Zero-point energy: 777.7 kJ/mol
Entropy at 298.15 K (vibrations below 60 cm^-1 counted as 60): 488.7 J/(mol K)
Rotational constants (GHz): 1.232, 0.246, 0.233

34
c1nc(OC[C@H]2C[C@H]3CCCC[C@@H]3O2)c[nH]1
C 3.7435 -3.7333 0.3707
N 2.9535 -3.0553 -0.4379
C 2.2079 -2.2638 0.3843
O 1.2601 -1.4201 -0.0648
C 1.1815 -1.2951 -1.4825
C 0.1107 -0.2817 -1.8062
C -1.2629 -0.5858 -1.1710
C -1.7031 0.7887 -0.6894
C -2.7025 0.9290 0.4418
C -2.8360 2.4164 0.7857
C -1.4845 3.0735 1.0819
C -0.4640 2.8630 -0.0433
C -0.3664 1.3796 -0.2891
O 0.5022 1.0241 -1.3538
C 2.5372 -2.4524 1.7014
N 3.5310 -3.4105 1.6644
H 4.4762 -4.4582 0.0645
H 2.1433 -0.9648 -1.8754
H 0.9386 -2.2613 -1.9310
H 0.0355 -0.2317 -2.8953
H -1.9464 -1.0398 -1.8860
H -1.1428 -1.2609 -0.3233
H -2.0597 1.3679 -1.5493
H -2.3439 0.3736 1.3142
H -3.6741 0.5121 0.1714
H -3.3028 2.9288 -0.0607
H -3.5025 2.5489 1.6393
H -1.6253 4.1394 1.2644
H -1.0790 2.6488 2.0048
H 0.5046 3.2807 0.2318
H -0.7936 3.3577 -0.9604
H -0.0258 0.8854 0.6329
H 2.1739 -2.0141 2.6100
H 4.0157 -3.7886 2.4558